# Isomers, calculated (isolated molecules, 298.15 K)

## C6H9FO2 (±0.4 kcal/mol)

isomer,ΔH relative to the lowest isomer listed (kcal/mol)
O=C(O)C1(F)CCCC1,0.0
C=CO[C@@H](O)/C=C/CF,53.3
CC[C@@H]1C(=O)OC[C@@H]1F,8.7
O=C1CC[C@@H](O)C[C@@H]1F,17.1
CC(=O)[C@@H]1CO[C@@H](F)C1,17.7

## C7H10N2O3 (±0.2 kcal/mol)

isomer,ΔH relative to the lowest isomer listed (kcal/mol)
C=C[C@@H](N/C=C\[N+](=O)[O-])C(C)=O,0.0
C=C[C@@H](N/C=C/[N+](=O)[O-])C(C)=O,0.7

## C7H11NO4 (±0.2 kcal/mol)

isomer,ΔH relative to the lowest isomer listed (kcal/mol)
COC(=O)ON[C@@H]1C[C@H]1C(C)=O,0.0
COC(=O)ON[C@@H]1C[C@@H]1C(C)=O,1.1

## C4H9NOSi (±0.17 kcal/mol)

isomer,ΔH relative to the lowest isomer listed (kcal/mol)
[SiH3][C@@H]1N[C@H]1[C@@H]1CO1,0.6
[SiH3][C@@H]1N[C@@H]1[C@H]1CO1,1.8
[SiH3][C@@H]1N[C@H]1[C@H]1CO1,0.0
[SiH3][C@@H]1N[C@@H]1[C@@H]1CO1,1.2